## Bonds broken and formed, computed (isolated molecules, 298.15 K, bond dissociation enthalpies in kcal/mol, machine-learned potential, ±0.5 kcal/mol)

CSN(C(=O)O)P(C)C + O → CO + CP(C)N(S)C(=O)O; broken C-S in CSN(C(=O)O)P(C)C 64.4, O-H in O 118.6; formed C-O in CO 91.8, S-H in CP(C)N(S)C(=O)O 73.4; ΔH 183.0 - 165.2 = 17.8 kcal/mol

NC1CCC(CO)CC1 + Br → OCC1CCC(Br)CC1 + N; broken C-N in NC1CCC(CO)CC1 86.8, Br-H in Br 87.2; formed C-Br in OCC1CCC(Br)CC1 72.4, N-H in N 107.2; ΔH 174.0 - 179.6 = -5.6 kcal/mol